Distorted molecules, computed positions (Å) and forces (kcal/mol/Å, ±0.2). Atoms in the order of the SMILES, hydrogens last

**COCCSCc1ccc(F)cc1**

Energy above the relaxed shape: 8.7 kcal/mol

26
positions, forces
C -0.680 -3.411 -0.969 65.7 -35.6 123.3
O -0.354 -2.203 -0.320 1.0 0.5 2.2
C 0.307 -2.437 0.905 0.3 1.0 -0.5
C 0.580 -1.117 1.587 0.2 0.4 -0.1
S -0.884 -0.262 2.208 0.0 0.0 0.1
C -1.532 0.510 0.692 0.0 -0.2 -0.3
C -0.559 1.445 0.039 0.5 0.8 0.1
C -0.286 2.696 0.597 -0.4 -0.6 -0.2
C 0.624 3.560 0.005 -0.5 -0.1 0.6
C 1.265 3.151 -1.152 0.4 -0.2 -0.7
F 2.149 3.984 -1.730 0.1 0.1 0.0
C 1.029 1.920 -1.731 0.0 0.1 0.3
C 0.110 1.068 -1.124 -0.3 -0.4 0.0
H -1.354 -4.016 -0.357 1.4 -0.9 1.9
H -1.117 -3.188 -1.789 -68.8 35.9 -129.5
H 0.218 -3.997 -1.187 0.6 -0.7 2.1
H 1.257 -2.956 0.716 -0.2 0.0 0.1
H -0.310 -3.074 1.547 -0.1 -0.2 0.3
H 1.200 -1.292 2.466 -0.1 -0.1 0.0
H 1.129 -0.449 0.923 0.0 -0.3 0.2
H -2.416 1.047 1.035 0.0 0.0 0.0
H -1.840 -0.271 0.003 0.1 0.2 0.2
H -0.789 2.992 1.508 0.2 0.0 -0.1
H 0.840 4.533 0.422 0.1 0.1 -0.1
H 1.555 1.641 -2.632 -0.1 0.1 0.1
H -0.083 0.092 -1.549 0.1 0.3 0.1

Bond to hydrogen, length, relaxed length, force on H away from its neighbour:
C1–H14 1.093 1.093 0.7
C1–H15 0.956 1.087 151.0
C1–H16 1.094 1.094 0.4
C3–H17 1.099 1.099 -0.2
C3–H18 1.095 1.095 0.3
C4–H19 1.090 1.090 0.0
C4–H20 1.090 1.090 -0.3
C6–H21 1.090 1.090 0.0
C6–H22 1.086 1.086 -0.3
C8–H23 1.082 1.082 -0.2
C9–H24 1.080 1.080 0.1
C12–H25 1.080 1.080 -0.2
C13–H26 1.082 1.082 -0.3

**C=C/C=C(\CO)C(=O)c1ccc(C)cc1**

Energy above the relaxed shape: 70.1 kcal/mol

29
positions, forces
C 2.564 -2.671 -1.903 -22.2 -23.2 -54.8
C 2.668 -2.073 -0.726 18.0 26.7 13.9
C 1.841 -0.912 -0.289 17.3 -88.3 -59.0
C 1.840 -0.336 0.867 -39.5 48.2 36.5
C 2.841 -0.577 1.915 -25.4 36.2 44.0
O 3.746 0.451 1.982 37.5 63.8 -8.3
C 0.836 0.798 1.056 104.4 65.0 112.6
O 1.268 1.776 1.875 -45.9 -85.4 -80.8
C -0.476 0.836 0.526 -18.3 -101.7 -41.8
C -1.022 1.960 0.140 -57.5 128.9 -5.8
C -2.381 2.159 -0.337 75.0 -106.3 18.2
C -3.050 0.964 -0.572 -43.7 75.1 -2.7
C -4.525 1.183 -1.066 101.4 -82.2 -30.4
C -2.422 -0.260 -0.253 -203.6 -10.4 -82.1
C -1.246 -0.375 0.134 203.9 -26.7 109.2
H 1.774 -2.342 -2.659 26.0 -13.1 25.3
H 3.207 -3.562 -2.209 -20.8 34.5 12.6
H 3.527 -2.385 -0.157 -1.6 -0.1 14.4
H 1.046 -0.789 -0.963 -21.0 19.1 -21.3
H 2.396 -0.584 2.927 -10.7 -18.8 -11.2
H 3.448 -1.402 1.747 10.5 -43.4 -6.9
H 3.276 1.316 2.005 3.8 -24.9 2.1
H -0.519 2.917 0.318 7.5 -11.8 1.8
H -2.708 3.125 -0.425 -25.3 44.6 -12.8
H -4.956 0.244 -1.048 -33.9 -45.5 17.5
H -4.503 1.286 -2.123 0.1 30.4 -20.6
H -5.002 1.838 -0.488 -43.9 63.7 40.1
H -3.079 -1.144 -0.412 16.2 11.5 2.4
H -0.848 -1.396 0.434 -8.2 34.1 -12.2

Bond to hydrogen, length, relaxed length, force on H away from its neighbour:
C1–H16 1.142 1.083 -38.5
C1–H17 1.141 1.079 -42.1
C2–H18 1.077 1.082 6.4
C3–H19 1.049 1.085 31.8
C5–H20 1.106 1.094 -5.8
C5–H21 1.038 1.086 41.8
O6–H22 0.985 0.963 -23.6
C10–H23 1.096 1.081 -6.6
C11–H24 1.024 1.082 51.3
C13–H25 1.033 1.088 55.8
C13–H26 1.062 1.090 23.4
C13–H27 0.995 1.089 86.2
C14–H28 1.113 1.081 -19.0
C15–H29 1.136 1.080 -36.7

**COOCC(=O)C[N+](=O)[O-]**

Energy above the relaxed shape: 97.2 kcal/mol

17
positions, forces
C -2.587 -0.021 -0.512 -0.6 101.4 -5.6
O -0.971 0.298 -0.744 -127.3 -20.5 66.4
O -0.710 -0.050 0.783 6.3 -5.3 -65.6
C 0.041 -1.166 0.455 43.0 0.5 -80.1
C 1.321 -0.745 -0.460 -96.7 31.6 110.7
O 1.934 -1.508 -1.043 70.9 -118.0 -78.6
C 1.687 0.635 -0.536 -119.2 43.9 115.5
N 1.939 1.183 0.914 -78.2 157.4 -94.5
O 2.009 0.591 1.873 40.0 -163.8 123.0
O 1.703 2.406 1.066 16.8 11.6 -55.0
H -3.082 0.769 0.313 44.1 -42.0 -57.2
H -3.004 -0.952 -0.241 29.6 -40.3 18.4
H -3.019 0.113 -1.505 7.2 16.5 0.3
H 0.244 -1.614 1.328 37.6 -31.1 79.0
H -0.292 -2.042 -0.173 -26.8 28.4 6.9
H 2.496 0.757 -0.996 150.8 21.5 -88.3
H 0.881 1.232 -0.938 2.5 8.3 4.5

Bond to hydrogen, length, relaxed length, force on H away from its neighbour:
C1–H11 1.245 1.087 -82.1
C1–H12 1.056 1.089 28.6
C1–H13 1.091 1.088 -1.1
C4–H14 1.002 1.090 90.4
C4–H15 1.128 1.090 -18.0
C7–H16 0.939 1.087 176.0
C7–H17 1.081 1.087 1.0

**Clc1ccc(-c2ccno2)cc1**

Energy above the relaxed shape: 36.3 kcal/mol

18
positions, forces
Cl 0.234 3.341 3.153 -2.5 -6.5 -9.4
C 0.115 2.095 1.947 58.9 -30.2 15.2
C -0.891 2.009 1.070 -38.8 23.2 0.1
C -0.945 0.952 0.151 45.2 13.2 28.1
C 0.070 0.073 0.068 73.7 -70.1 32.2
C 0.079 -1.089 -0.893 -48.0 65.8 11.6
C -0.800 -1.417 -1.856 -40.4 -8.5 -30.2
C -0.253 -2.596 -2.438 -15.8 15.9 -17.6
N 0.875 -2.935 -1.909 9.8 16.8 23.9
O 1.044 -1.921 -0.900 75.5 -52.0 15.1
C 1.216 0.091 1.089 -195.4 59.6 -106.6
C 1.200 1.101 1.884 4.0 104.6 103.0
H -1.682 2.764 1.112 5.2 -9.3 -3.4
H -1.684 0.913 -0.536 -55.7 -2.1 -44.8
H -1.739 -0.945 -2.140 11.1 -2.9 4.9
H -0.592 -3.129 -3.314 -3.3 -3.0 5.0
H 1.943 -0.490 0.977 132.8 -115.3 -16.1
H 2.035 1.234 2.605 -16.3 0.8 -11.0

Bond to hydrogen, length, relaxed length, force on H away from its neighbour:
C3–H13 1.094 1.079 -10.3
C4–H14 1.010 1.081 71.3
C7–H15 1.089 1.074 -12.1
C8–H16 1.080 1.076 -1.5
C11–H17 0.937 1.079 176.4
C12–H18 1.111 1.080 -19.3

**C=C(C)/C=C\OCCC#N**

Energy above the relaxed shape: 7.1 kcal/mol

21
positions, forces
C 1.755 -3.057 0.426 -15.2 -22.2 -34.1
C 1.183 -1.911 0.010 -2.2 -36.3 -42.7
C 0.471 -1.827 -1.378 21.2 -15.2 45.6
C 1.299 -0.796 0.855 -23.1 80.7 21.5
C 0.820 0.481 0.634 21.4 -28.2 28.3
O 0.247 0.900 -0.516 -13.0 9.8 -4.1
C -0.556 2.068 -0.361 20.7 17.3 8.0
C -1.910 1.752 0.298 20.7 -4.2 -30.0
C -2.703 2.949 0.390 -32.0 36.4 7.9
N -3.370 3.905 0.470 20.6 -25.2 -3.2
H 2.243 -3.103 1.372 7.1 -4.2 10.3
H 1.686 -3.969 -0.215 4.7 19.2 18.5
H 0.551 -2.792 -1.873 -0.2 1.6 -0.6
H 0.943 -1.057 -1.946 2.6 10.6 -12.6
H -0.560 -1.584 -1.200 -11.5 4.2 -4.1
H 1.736 -0.915 1.851 -0.3 -1.8 -10.6
H 0.939 1.258 1.416 -1.3 -11.8 -12.3
H -0.001 2.825 0.253 -9.3 -13.8 -8.6
H -0.664 2.505 -1.360 -4.5 -6.4 5.8
H -1.750 1.310 1.257 -0.1 -6.0 14.5
H -2.400 1.042 -0.359 -6.5 -4.6 2.6

Bond to hydrogen, length, relaxed length, force on H away from its neighbour:
C1–H11 1.065 1.082 12.6
C1–H12 1.117 1.081 -26.6
C3–H13 1.087 1.088 -1.2
C3–H14 1.067 1.088 15.5
C3–H15 1.074 1.090 11.3
C4–H16 1.094 1.083 -9.6
C5–H17 1.109 1.085 -17.1
C7–H18 1.122 1.092 -18.6
C7–H19 1.096 1.085 -7.4
C8–H20 1.068 1.091 15.5
C8–H21 1.084 1.089 4.4

**CC(C)(C)C[C@H](Br)Oc1ccccc1**

Energy above the relaxed shape: 24.0 kcal/mol

31
positions, forces
C -2.148 0.484 1.078 -0.9 0.0 -0.4
C -2.128 -0.696 0.108 0.3 0.2 0.4
C -1.324 -1.844 0.718 -0.5 0.1 0.4
C -3.561 -1.177 -0.121 -0.1 -1.0 -0.3
C -1.582 -0.269 -1.270 0.1 0.6 0.8
C -0.292 0.516 -1.254 -0.2 -0.1 -0.5
Br 0.069 1.152 -3.107 -0.1 -0.1 0.0
O 0.739 -0.283 -0.809 0.3 0.5 0.2
C 1.890 0.302 -0.337 1.9 -0.9 0.9
C 2.778 -0.574 0.281 -0.1 0.1 -0.1
C 3.967 -0.090 0.805 -2.2 0.2 -1.2
C 4.275 1.265 0.714 4.2 8.1 0.5
C 3.384 2.126 0.090 20.5 91.4 -7.4
C 2.185 1.656 -0.443 0.0 8.6 -1.6
H -2.665 0.202 1.997 0.2 0.1 -0.1
H -2.673 1.341 0.650 0.2 -0.4 0.2
H -1.141 0.798 1.353 0.4 0.2 0.1
H -0.309 -1.543 0.963 0.1 0.1 0.1
H -1.811 -2.188 1.632 0.2 0.2 -0.3
H -1.270 -2.687 0.028 0.1 -0.4 -0.3
H -4.001 -1.522 0.816 0.0 0.0 0.1
H -3.584 -2.008 -0.829 0.1 0.5 0.2
H -4.188 -0.377 -0.516 -0.1 0.3 -0.1
H -2.326 0.364 -1.756 0.1 -0.1 -0.1
H -1.441 -1.147 -1.901 0.0 -0.4 -0.4
H -0.362 1.439 -0.685 -0.1 0.2 0.2
H 2.519 -1.621 0.341 0.0 -0.4 0.0
H 4.653 -0.772 1.285 0.2 0.5 0.0
H 5.203 1.641 1.120 -0.4 -0.5 -0.1
H 3.689 3.493 -0.023 -24.0 -107.0 8.8
H 1.523 2.339 -0.953 0.0 -0.7 0.0

Bond to hydrogen, length, relaxed length, force on H away from its neighbour:
C1–H15 1.092 1.092 -0.2
C1–H16 1.092 1.092 -0.5
C1–H17 1.090 1.090 0.5
C3–H18 1.087 1.087 0.1
C3–H19 1.091 1.091 -0.4
C3–H20 1.091 1.091 0.5
C4–H21 1.091 1.091 0.1
C4–H22 1.092 1.092 -0.5
C4–H23 1.090 1.090 0.3
C5–H24 1.091 1.091 -0.1
C5–H25 1.090 1.090 0.6
C6–H26 1.087 1.087 0.3
C10–H27 1.080 1.080 0.4
C11–H28 1.080 1.080 -0.2
C12–H29 1.080 1.080 -0.6
C13–H30 1.405 1.081 -110.0
C14–H31 1.079 1.079 -0.4